Conformers (calculated, isolated molecules, atoms numbered as in the SMILES, hydrogens last, from a machine-learned potential, ±0.004 eV)

O=CC[C@H](O)c1ccc(C(F)(F)F)cc1

| conformer | shape | energy above the lowest (eV) |
| --- | --- | --- |
| 1 | O1-C2-C3-C4 5°; C2-C3-C4-O5 -61°; C3-C4-O5-H20 64°; C3-C4-C6-C7 -79°; C8-C9-C10-F11 42°; hydrogen bond O5-H···O1 2.11 Å | 0.000 |
| 2 | O1-C2-C3-C4 -15°; C2-C3-C4-O5 59°; C3-C4-O5-H20 -53°; C3-C4-C6-C7 -67°; C8-C9-C10-F11 -42°; hydrogen bond O5-H···O1 2.02 Å | 0.072 |
| 3 | O1-C2-C3-C4 8°; C2-C3-C4-O5 -165°; C3-C4-O5-H20 -179°; C3-C4-C6-C7 78°; C8-C9-C10-F11 -152° | 0.077 |
| 4 | O1-C2-C3-C4 -19°; C2-C3-C4-O5 -73°; C3-C4-O5-H20 165°; C3-C4-C6-C7 -91°; C8-C9-C10-F11 22° | 0.106 |
| 5 | O1-C2-C3-C4 129°; C2-C3-C4-O5 62°; C3-C4-O5-H20 179°; C3-C4-C6-C7 -89°; C8-C9-C10-F11 153° | 0.154 |

O=CC[C@H](O)c1ccc(F)cc1

| conformer | shape | energy above the lowest (eV) |
| --- | --- | --- |
| 1 | O1-C2-C3-C4 6°; C2-C3-C4-O5 -61°; C3-C4-O5-H17 63°; C3-C4-C6-C7 -79°; hydrogen bond O5-H···O1 2.11 Å | 0.000 |
| 2 | O1-C2-C3-C4 9°; C2-C3-C4-O5 -165°; C3-C4-O5-H17 -177°; C3-C4-C6-C7 -101° | 0.067 |
| 3 | O1-C2-C3-C4 -12°; C2-C3-C4-O5 62°; C3-C4-O5-H17 -62°; C3-C4-C6-C7 150°; hydrogen bond O5-H···O1 2.10 Å | 0.089 |
| 4 | O1-C2-C3-C4 -20°; C2-C3-C4-O5 -73°; C3-C4-O5-H17 168°; C3-C4-C6-C7 -96° | 0.100 |
| 5 | O1-C2-C3-C4 100°; C2-C3-C4-O5 180°; C3-C4-O5-H17 -178°; C3-C4-C6-C7 -105° | 0.130 |

CC(=O)N[C@H](O)Cl

| conformer | shape | energy above the lowest (eV) |
| --- | --- | --- |
| 1 | C1-C2-N4-C5 169°; C2-N4-C5-O6 43°; N4-C5-O6-H13 -44°; hydrogen bond O6-H···O3 1.83 Å | 0.000 |
| 2 | C1-C2-N4-C5 -175°; C2-N4-C5-O6 -147°; N4-C5-O6-H13 -170° | 0.077 |
| 3 | C1-C2-N4-C5 176°; C2-N4-C5-O6 -59°; N4-C5-O6-H13 63°; hydrogen bond O6-H···O3 2.10 Å | 0.104 |
| 4 | C1-C2-N4-C5 -175°; C2-N4-C5-O6 -95°; N4-C5-O6-H13 -51° | 0.147 |
| 5 | C1-C2-N4-C5 15°; C2-N4-C5-O6 -163°; N4-C5-O6-H13 -166° | 0.149 |

COC(=O)[C@H](O)Cl

| conformer | shape | energy above the lowest (eV) |
| --- | --- | --- |
| 1 | C1-O2-C3-O4 3°; O2-C3-C5-O6 -160°; C3-C5-O6-H12 -29°; hydrogen bond O6-H···O4 2.15 Å | 0.000 |
| 2 | C1-O2-C3-O4 -2°; O2-C3-C5-O6 36°; C3-C5-O6-H12 -45° | 0.087 |
| 3 | C1-O2-C3-O4 -176°; O2-C3-C5-O6 -162°; C3-C5-O6-H12 -25°; hydrogen bond O6-H···O4 2.04 Å | 0.288 |

COC[C@H](O)Cl

| conformer | shape | energy above the lowest (eV) |
| --- | --- | --- |
| 1 | C1-O2-C3-C4 178°; O2-C3-C4-O5 49°; C3-C4-O5-H13 -43°; hydrogen bond O5-H···O2 2.14 Å | 0.000 |
| 2 | C1-O2-C3-C4 175°; O2-C3-C4-O5 -71°; C3-C4-O5-H13 171° | 0.073 |
| 3 | C1-O2-C3-C4 -176°; O2-C3-C4-O5 -171°; C3-C4-O5-H13 -177° | 0.075 |
| 4 | C1-O2-C3-C4 176°; O2-C3-C4-O5 -55°; C3-C4-O5-H13 35°; hydrogen bond O5-H···O2 2.15 Å | 0.085 |
| 5 | C1-O2-C3-C4 -68°; O2-C3-C4-O5 -47°; C3-C4-O5-H13 -36° | 0.085 |

C[S@](=O)[C@@H](O)Cl

| conformer | shape | energy above the lowest (eV) |
| --- | --- | --- |
| 1 | C1-S2-C4-O5 80°; S2-C4-O5-H11 30°; hydrogen bond O5-H···O3 1.90 Å | 0.000 |
| 2 | C1-S2-C4-O5 153°; S2-C4-O5-H11 -35°; hydrogen bond O5-H···O3 2.07 Å | 0.140 |
| 3 | C1-S2-C4-O5 -63°; S2-C4-O5-H11 -167° | 0.225 |